Tautomeric equilibria, calculated (isolated molecules, 298.15 K, ±0.4 kcal/mol)

{"tautomer_a": "OC=C1N=CC=N1", "tautomer_b": "O=Cc1ncc[nH]1", "delta_h_a_to_b_kcal_per_mol": -16.2, "delta_g_a_to_b_kcal_per_mol": -16.4}
{"tautomer_a": "O=CC1N=CC=N1", "tautomer_b": "O=Cc1ncc[nH]1", "delta_h_a_to_b_kcal_per_mol": -24.6, "delta_g_a_to_b_kcal_per_mol": -24.1}
{"tautomer_a": "OCc1cnc(S)[nH]1", "tautomer_b": "OCc1c[nH]c(S)n1", "delta_h_a_to_b_kcal_per_mol": -0.4, "delta_g_a_to_b_kcal_per_mol": -0.7}
{"tautomer_a": "OCc1c[nH]c(=S)[nH]1", "tautomer_b": "OCc1c[nH]c(S)n1", "delta_h_a_to_b_kcal_per_mol": 5.7, "delta_g_a_to_b_kcal_per_mol": 4.4}
{"tautomer_a": "OCc1ncc(F)[nH]1", "tautomer_b": "OCc1nc(F)c[nH]1", "delta_h_a_to_b_kcal_per_mol": -4.7, "delta_g_a_to_b_kcal_per_mol": -4.8}